Reaction enthalpies from bond strengths, computed (gas phase, 298.15 K, bond dissociation enthalpies in kJ/mol, machine-learned potential, ±2 kJ/mol)

C=CC(N)C(=O)OCSC + [H][H] → C=CC(N)C(=O)OC + CS: ΔH -41.6 kJ/mol
  broken: C-S in C=CC(N)C(=O)OCSC 302.4, H-H in [H][H] 435.4
  formed: C-H in C=CC(N)C(=O)OC 419.1, S-H in CS 360.3